Tautomers (computed, isolated molecules, 298.15 K, ±1.9 kJ/mol)

{"tautomer_a": "C=C(O)OCC(C)C(C)=O", "tautomer_b": "CC(=O)OCC(C)C(C)=O", "delta_h_a_to_b_kj_per_mol": -108, "delta_g_a_to_b_kj_per_mol": -112}
{"tautomer_a": "C=C(O)OCC(C)C(=C)O", "tautomer_b": "CC(=O)OCC(C)C(C)=O", "delta_h_a_to_b_kj_per_mol": -157, "delta_g_a_to_b_kj_per_mol": -159}
{"tautomer_a": "CC(=O)OCC(C)=C(C)O", "tautomer_b": "CC(=O)OCC(C)C(C)=O", "delta_h_a_to_b_kj_per_mol": -28, "delta_g_a_to_b_kj_per_mol": -30}
{"tautomer_a": "C=C(O)OCC(C)=C(C)O", "tautomer_b": "CC(=O)OCC(C)C(C)=O", "delta_h_a_to_b_kj_per_mol": -154, "delta_g_a_to_b_kj_per_mol": -151}